Torsional profiles, computed (isolated molecules, the rest relaxed at each angle, atoms numbered as in the SMILES, hydrogens last, ±0.1 kcal/mol)

**C[S@@](=O)/C=C/O**

| C1-S2-C4-C5 angle (degrees) | torsional energy (kcal/mol) |
| --- | --- |
| 0 | 3.2 |
| 30 | 3.6 |
| 60 | 4.1 |
| 90 | 2.0 |
| 120 | 0.1 |
| 150 | 0.6 |
| 180 | 2.8 |
| 210 | 1.9 |
| 240 | 0.0 |
| 270 | 1.2 |
| 300 | 3.4 |
| 330 | 3.9 |

**FC(F)(F)OC1CCCCC1**

| C2-O5-C6-C7 angle (degrees) | torsional energy (kcal/mol) |
| --- | --- |
| 0 | 4.2 |
| 30 | 2.6 |
| 60 | 0.9 |
| 90 | 0.3 |
| 120 | 0.0 |
| 150 | 0.4 |
| 180 | 0.9 |
| 210 | 0.4 |
| 240 | 0.0 |
| 270 | 0.3 |
| 300 | 0.9 |
| 330 | 2.6 |

**C#CC(C)(C)CC**

| C2-C3-C6-C7 angle (degrees) | torsional energy (kcal/mol) |
| --- | --- |
| 0 | 4.5 |
| 30 | 2.0 |
| 60 | 0.0 |
| 90 | 2.3 |
| 120 | 5.6 |
| 150 | 2.8 |
| 180 | 0.9 |
| 210 | 2.8 |
| 240 | 5.6 |
| 270 | 2.3 |
| 300 | 0.0 |
| 330 | 2.0 |

**Cc1ccc(CBr)cc1**

| C4-C5-C6-Br7 angle (degrees) | torsional energy (kcal/mol) |
| --- | --- |
| 0 | 2.1 |
| 30 | 1.5 |
| 60 | 0.5 |
| 90 | 0.0 |
| 120 | 0.4 |
| 150 | 1.4 |
| 180 | 2.1 |
| 210 | 1.4 |
| 240 | 0.4 |
| 270 | 0.0 |
| 300 | 0.5 |
| 330 | 1.5 |